# Enthalpies of homolysis (computed, gas phase, 298.15 K, machine-learned potential, ±2 kJ/mol)

## Fc1ccc(C2CCN=N2)cc1

bond: radicals formed | enthalpy of homolysis (kJ/mol)
- C-F: fluorine atom ([F]) + [c]1ccc(C2CCN=N2)cc1 | 529.6
- C-H: Fc1[c]cc(C2CCN=N2)cc1 + hydrogen atom ([H]) | 481.8
- C-H: Fc1c[c]c(C2CCN=N2)cc1 + hydrogen atom ([H]) | 473.1
- C-H: Fc1ccc(C2[CH]CN=N2)cc1 + hydrogen atom ([H]) | 413.1
- C-C: Fc1cc[c]cc1 + [CH]1CCN=N1 | 373.9
- C-H: Fc1ccc(C2C[CH]N=N2)cc1 + hydrogen atom ([H]) | 360.9
- C-H: Fc1ccc([C]2CCN=N2)cc1 + hydrogen atom ([H]) | 318.1

## N#CC1CCN=N1

- C-C: [C]#N + [CH]1CCN=N1 | 427.5
- C-H: N#CC1[CH]CN=N1 + hydrogen atom ([H]) | 417.7
- C-H: N#CC1C[CH]N=N1 + hydrogen atom ([H]) | 363.0
- C-H: N#C[C]1CCN=N1 + hydrogen atom ([H]) | 344.0

## N#Cc1ccc(C2CCN=N2)cc1

- C-C: [C]#N + [c]1ccc(C2CCN=N2)cc1 | 559.8
- C-H: N#Cc1[c]cc(C2CCN=N2)cc1 + hydrogen atom ([H]) | 478.9
- C-H: N#Cc1c[c]c(C2CCN=N2)cc1 + hydrogen atom ([H]) | 473.4
- C-H: N#Cc1ccc(C2[CH]CN=N2)cc1 + hydrogen atom ([H]) | 413.6
- C-C: N#Cc1cc[c]cc1 + [CH]1CCN=N1 | 372.4
- C-H: N#Cc1ccc(C2C[CH]N=N2)cc1 + hydrogen atom ([H]) | 361.0
- C-H: N#Cc1ccc([C]2CCN=N2)cc1 + hydrogen atom ([H]) | 318.8

## NC1CCN=N1

- N-H: [NH]C1CCN=N1 + hydrogen atom ([H]) | 426.2
- C-H: NC1[CH]CN=N1 + hydrogen atom ([H]) | 415.2
- C-H: NC1C[CH]N=N1 + hydrogen atom ([H]) | 363.0
- C-N: amino radical ([NH2]) + [CH]1CCN=N1 | 316.5
- C-H: N[C]1CCN=N1 + hydrogen atom ([H]) | 314.7